## Geometry, computed (gas phase, Å, at the energy minimum)

17
C7H9Cl
H 2.308 2.082 1.751
C 0.572 0.674 0.191
C 1.290 1.892 -0.112
Cl 2.975 3.922 0.408
C 2.116 2.473 0.763
H 1.146 2.343 -1.087
C -1.821 -1.634 -1.382
C -0.860 -1.820 0.898
H -1.477 -2.714 0.944
H -0.407 0.542 -1.656
C -1.013 -1.140 -0.430
H 0.730 0.237 1.170
C -0.265 0.083 -0.683
H -1.156 -1.156 1.712
H 0.177 -2.107 1.073
H -1.925 -1.137 -2.337
H -2.389 -2.539 -1.224

Structure: C=C(C)/C=C/C=C/Cl

17
C7H9Cl
H 2.749 -2.346 -0.691
Cl -3.310 1.655 1.380
C -2.265 2.523 0.316
C 0.402 -2.028 0.639
C 1.129 -1.058 -0.244
H 0.284 -1.625 1.646
H 1.107 0.926 -1.115
H -0.563 2.664 -0.837
C -1.132 2.014 -0.182
C 0.550 0.259 -0.464
H 0.945 -2.967 0.706
H -1.180 0.049 0.728
C -0.606 0.694 0.075
H -0.597 -2.233 0.252
C 2.293 -1.376 -0.833
H -2.613 3.518 0.094
H 2.807 -0.669 -1.470

Structure: C=C(C)/C=C/C=C\Cl

20
C8H10OS
H 2.195 -0.490 -0.200
O -0.216 0.477 3.477
C -1.090 -0.049 1.288
H -2.013 -0.164 1.860
H -1.582 2.017 0.674
H -0.158 -2.437 -1.067
C -0.941 0.940 -1.003
C -0.017 0.327 2.298
H 3.200 0.514 -1.260
C -1.229 1.067 0.293
H 0.992 0.461 1.867
S 1.217 -0.076 -2.366
C -0.426 -1.471 -0.659
H 1.810 1.238 -0.432
C -0.436 -0.324 -1.614
H -1.058 1.785 -1.670
H -1.036 -0.578 -2.492
H -0.683 -2.223 1.278
C 2.186 0.335 -0.909
C -0.714 -1.350 0.638

Structure: CS[C@H]1C=C[C@@H](C=O)C=C1

20
C8H10OS
S 2.724 0.629 -0.142
C 0.323 0.336 -1.424
H 1.849 -1.154 -1.343
H 0.671 0.858 -2.306
H 1.462 -1.796 1.066
C -0.942 0.474 -1.022
C -2.613 -1.163 -0.298
H -0.826 -1.566 1.796
H -1.622 1.092 -1.594
C -0.488 -1.041 0.910
O -3.768 -1.084 0.036
H -1.993 0.490 0.850
H 1.076 2.305 0.402
C 0.775 -1.179 0.502
H 1.390 1.219 1.780
H -2.268 -1.950 -0.994
C 1.840 1.756 0.948
H 2.581 2.454 1.329
C 1.343 -0.455 -0.673
C -1.513 -0.225 0.177

Structure: CS[C@H]1C=C[C@H](C=O)C=C1